**Acidities (calculated, gas phase, 298.15 K, machine-learned potential, ±0.6 kcal/mol)**

CC1(Cl)CCC([N+](=O)[O-])CCC1C#N:

ion formed: atom, deprotonation enthalpy (kcal/mol)
- CC1(Cl)CC[C-]([N+](=O)[O-])CCC1C#N: C, 342.0

CC(=O)OCOC(=N)Cc1ccc(N)cc1:

- CC(=O)OCOC(=N)Cc1ccc([NH-])cc1: N, 360.0
- [CH2-]C(=O)OCOC(=N)Cc1ccc(N)cc1: C, 364.4

Sc1cc(C2CC2)ncn1:

- [S-]c1cc(C2CC2)ncn1: S, 332.7

CS(=O)(=O)CC(N)CC(F)(F)F:

- [CH2-]S(=O)(=O)CC(N)CC(F)(F)F: C, 357.5
- CS(=O)(=O)[CH-]C(N)CC(F)(F)F: C, 357.7
- CS(=O)(=O)CC([NH-])CC(F)(F)F: N, 367.9

C[Si](C)(C)c1nsnc1NC1CCC2NCCCCC2S1:

- C[Si](C)(C)c1nsnc1[N-]C1CCC2NCCCCC2S1: N, 342.0
- C[Si](C)(C)c1nsnc1NC1CCC2[N-]CCCCC2S1: N, 374.8

NC(O)(CC(F)F)C1CCC1:

- NC([O-])(CC(F)F)C1CCC1: O, 359.1
- [NH-]C(O)(CC(F)F)C1CCC1: N, 371.1